**Geometry and vibrations (computed, isolated molecules, Å, at the energy minimum)**

C=C[C@@H](CO)C[C@@H](C=C)c1ccccc1, C14H18O

33
C=C[C@@H](CO)C[C@@H](C=C)c1ccccc1 C14H18O
H 0.0065 2.0039 -1.9661
H -1.6289 2.9806 2.2204
H 0.3453 0.7206 2.8398
C -0.3845 -1.6197 -0.7239
C -0.4620 -3.9975 -0.2715
C -1.4062 0.5432 -1.3642
C 1.8308 2.4756 1.0974
O 1.7116 3.7316 1.7349
C 0.5376 -3.2009 -2.3070
H -1.2409 -2.4860 1.0394
C -1.1409 2.1933 2.7803
C -0.7407 -2.6854 0.0999
H 1.2789 0.6742 -0.7705
H 0.3997 -5.2760 -1.7658
H -0.1695 2.4636 0.3658
C -0.6408 -0.1885 -0.2927
C 0.1812 -4.2583 -1.4752
H -1.5161 1.9778 3.7706
H 2.2800 2.6716 0.1245
C 0.6718 0.4848 0.1186
H -1.6002 1.9975 -2.8667
H -1.2841 -0.2334 0.5925
C 0.2530 -1.8927 -1.9350
C -0.1235 1.5090 2.2553
H 1.2406 -0.2217 0.7293
H 1.0338 -3.3962 -3.2475
H 2.5090 1.8165 1.6529
H 1.1770 3.6035 2.5237
H 0.5183 -1.0744 -2.5921
C -0.9729 1.5658 -2.1006
H -0.7474 -4.8128 0.3782
H -2.3995 0.1515 -1.5563
C 0.4829 1.7791 0.9114

Vibrational wavenumbers, cm⁻¹: 26, 34, 55, 66, 83, 111, 139, 158, 213, 221, 256, 288, 327, 344, 357, 382, 410, 454, 490, 516, 577, 591, 629, 688, 706, 713, 775, 812, 858, 861, 880, 929, 936, 946, 950, 988, 999, 1005, 1015, 1019, 1028, 1029, 1050, 1064, 1098, 1101, 1110, 1132, 1169, 1173, 1199, 1210, 1230, 1251, 1264, 1292, 1317, 1330, 1339, 1347, 1364, 1373, 1383, 1392, 1431, 1454, 1466, 1488, 1498, 1517, 1530, 1632, 1651, 1687, 1688, 2991, 3018, 3026, 3061, 3072, 3093, 3121, 3143, 3144, 3155, 3168, 3173, 3185, 3194, 3206, 3235, 3238, 3802
Zero-point energy: 178.9 kcal/mol
Entropy at 298.15 K (vibrations below 60 cm^-1 counted as 60): 521.1 J/(mol K)
Rotational constants (GHz): 1.097, 0.295, 0.280

C=C[C@@H](CO)C[C@H](C=C)c1ccccc1, C14H18O

33
C=C[C@@H](CO)C[C@H](C=C)c1ccccc1 C14H18O
H -2.7146 0.1955 -2.4702
H 3.0872 2.4431 -2.3392
H -2.4787 0.0470 1.9735
C 2.1881 -2.2120 0.9635
H 0.1547 -0.0704 -1.8879
C 1.9055 1.7799 -0.7352
H -1.3047 -0.7716 0.0495
H -2.6884 1.9298 -0.4334
C -2.7652 0.9148 1.3927
H 2.1103 -1.1006 -0.8696
H 2.6167 2.1417 0.0002
H -3.3597 1.6706 1.8857
C -0.3138 0.6555 -1.2221
H 0.1931 1.8287 0.4955
H -3.3610 -0.9752 -1.3186
C 1.1400 -1.1797 2.8644
H -1.5513 -2.2952 -1.8983
C 1.8421 -2.2435 2.3119
C -1.5829 0.0345 -0.6384
H 1.5140 1.6024 -2.8080
O -1.7545 -1.5698 -2.4922
C -2.3916 1.0426 0.1200
C 0.7780 -0.0951 2.0697
C -2.4392 -0.5747 -1.7486
H 2.1232 -3.0876 2.9254
H 2.7422 -3.0321 0.5284
C 1.1131 -0.0571 0.7185
C 2.1789 1.9471 -2.0287
H 0.2230 0.7288 2.5002
C 0.6891 1.1047 -0.1590
C 1.8289 -1.1258 0.1755
H 0.8726 -1.1922 3.9120
H -0.5954 1.5160 -1.8370

Vibrational wavenumbers, cm⁻¹: 28, 41, 53, 80, 92, 104, 133, 155, 203, 209, 253, 276, 309, 319, 347, 407, 412, 468, 508, 514, 553, 585, 628, 681, 687, 714, 766, 799, 862, 870, 922, 927, 936, 942, 968, 980, 989, 1005, 1014, 1020, 1023, 1027, 1043, 1050, 1091, 1104, 1107, 1136, 1171, 1172, 1184, 1199, 1225, 1251, 1285, 1302, 1322, 1329, 1331, 1344, 1360, 1377, 1388, 1394, 1418, 1455, 1464, 1488, 1498, 1514, 1530, 1632, 1651, 1687, 1690, 3014, 3022, 3024, 3026, 3086, 3091, 3126, 3140, 3142, 3156, 3170, 3173, 3185, 3193, 3205, 3232, 3240, 3837
Zero-point energy: 178.8 kcal/mol
Entropy at 298.15 K (vibrations below 60 cm^-1 counted as 60): 520.5 J/(mol K)
Rotational constants (GHz): 0.659, 0.451, 0.390

O[C@@H]([C@@H]1CCCCS1)[C@H]1OC[C@@H]2CC[C@@H]3CCSC[C@]321, C16H26O2S2

46
O[C@@H]([C@@H]1CCCCS1)[C@H]1OC[C@@H]2CC[C@@H]3CCSC[C@]321 C16H26O2S2
C -1.6987 -0.1403 1.6535
C -0.3274 -0.7958 -3.7879
H -0.2516 -2.3282 -2.2470
C 0.3238 -0.8749 3.3965
C 1.3563 -0.8846 -2.1370
H -2.6578 0.3406 -3.0292
C -2.1702 0.7447 2.8068
O -1.8717 -0.3321 -1.2775
H 1.8220 1.8009 -2.1653
C -0.3052 0.0842 4.3952
H -2.7246 1.5940 2.4013
C 2.2452 -1.4580 -1.0490
H 1.0855 -0.3682 2.8002
H -1.0063 -0.4671 5.0257
C -0.7733 0.5850 0.6641
C -1.0390 1.2326 3.7101
H 0.2616 -0.5762 -4.6793
H 0.4776 0.4828 5.0446
H -2.5663 -0.5037 1.1009
H 0.8048 -1.7096 3.9052
S -0.8990 -1.6405 2.3016
H 2.7865 -2.3268 -1.4329
H 0.2106 0.7093 1.1164
O -1.3035 1.8615 0.3027
C -0.4772 0.4855 -2.9281
H 0.6762 2.2801 -0.9056
S 2.4898 1.1034 0.0291
H -1.4489 1.9043 4.4657
H -1.3039 2.4147 1.0865
H 2.0281 -0.4281 -2.8795
C 0.4318 -1.8036 -2.9172
C 3.2580 -0.4047 -0.6136
H -2.0483 1.6222 -1.9507
H 0.9722 -2.5489 -3.5006
C 0.4251 0.2534 -1.6762
C 1.2776 1.4561 -1.2839
C -0.6114 -0.2352 -0.6125
H 3.9056 -0.1443 -1.4531
H -2.8799 0.1698 3.4042
H 1.6577 -1.7939 -0.1914
H -0.3608 -1.2448 -0.2884
H -1.2961 -1.1687 -4.1180
C -1.8648 0.6181 -2.3370
H -0.1836 1.3788 -3.4804
H 3.8899 -0.7639 0.1979
H -0.3164 1.8203 3.1331

Vibrational wavenumbers, cm⁻¹: 28, 39, 53, 100, 117, 130, 140, 179, 191, 212, 228, 265, 269, 275, 295, 306, 327, 342, 348, 384, 402, 413, 437, 454, 475, 511, 537, 569, 578, 635, 676, 681, 701, 745, 747, 773, 803, 817, 829, 837, 847, 856, 890, 910, 914, 942, 953, 972, 980, 987, 995, 1009, 1017, 1026, 1044, 1058, 1074, 1085, 1096, 1104, 1118, 1123, 1130, 1138, 1144, 1158, 1178, 1178, 1203, 1224, 1235, 1236, 1246, 1248, 1272, 1279, 1284, 1286, 1294, 1312, 1314, 1319, 1332, 1335, 1342, 1357, 1362, 1367, 1375, 1379, 1388, 1397, 1398, 1419, 1421, 1432, 1470, 1476, 1479, 1484, 1491, 1494, 1496, 1505, 1510, 1526, 2956, 3006, 3025, 3028, 3035, 3036, 3037, 3041, 3046, 3047, 3050, 3072, 3072, 3073, 3074, 3077, 3081, 3087, 3088, 3093, 3102, 3103, 3105, 3110, 3124, 3837
Zero-point energy: 254.7 kcal/mol
Entropy at 298.15 K (vibrations below 60 cm^-1 counted as 60): 570.0 J/(mol K)
Rotational constants (GHz): 0.453, 0.237, 0.205

Nc1ccc([C@@H]2CCC=C[C@H]2F)cc1, C12H14FN

28
Nc1ccc([C@@H]2CCC=C[C@H]2F)cc1 C12H14FN
C -3.1762 0.8519 1.7616
C 2.9426 -0.7081 -1.5287
N 4.1524 -0.8784 -2.2104
H -3.8456 1.5188 -0.1488
H 0.3554 -2.4965 -0.2637
H 0.8823 1.7429 -0.4233
H 4.8021 -0.1198 -2.0843
C 0.4444 -0.3576 -0.2614
F -0.0943 -0.5664 2.6309
C -0.8855 -0.1784 0.4230
C 2.1651 -1.8081 -1.1697
H -1.4569 1.7478 -0.3549
C -2.0493 0.7113 2.4603
H 2.5229 -2.8076 -1.3811
H -0.0757 1.2548 1.8165
H -1.8843 0.4014 -1.3946
H 3.0436 1.4370 -1.5292
H -4.0988 1.0715 2.2849
C 1.2286 0.7372 -0.6268
H -3.7520 -0.2166 0.0174
H -1.3529 -1.1618 0.5324
C -3.2363 0.7154 0.2690
H 4.5972 -1.7642 -2.0352
C -1.8455 0.7257 -0.3547
C 0.9379 -1.6283 -0.5439
H -2.0436 0.8239 3.5368
C -0.7342 0.3813 1.8284
C 2.4568 0.5708 -1.2505

Vibrational wavenumbers, cm⁻¹: 29, 64, 77, 134, 173, 224, 251, 268, 310, 336, 383, 415, 434, 450, 474, 539, 544, 578, 647, 652, 690, 728, 743, 813, 828, 836, 856, 887, 926, 947, 952, 969, 993, 1014, 1034, 1049, 1078, 1090, 1105, 1116, 1145, 1192, 1201, 1213, 1241, 1256, 1294, 1305, 1309, 1344, 1352, 1357, 1378, 1382, 1416, 1427, 1474, 1483, 1498, 1560, 1634, 1658, 1676, 1705, 3019, 3024, 3030, 3042, 3067, 3091, 3161, 3163, 3168, 3180, 3185, 3185, 3562, 3664
Zero-point energy: 148.2 kcal/mol
Entropy at 298.15 K (vibrations below 60 cm^-1 counted as 60): 457.1 J/(mol K)
Rotational constants (GHz): 1.724, 0.361, 0.337

C=C[C@@H](OC/C=C/CCl)C1CCC1, C11H17ClO

30
C=C[C@@H](OC/C=C/CCl)C1CCC1 C11H17ClO
C -0.9792 0.9968 -1.4159
C 1.5212 -1.9476 1.6968
H 0.3449 1.0438 -3.2537
H -2.1563 2.8390 -0.8099
C -0.7350 -0.0738 -0.3809
C -0.3138 2.9112 -2.1384
O -0.4033 -1.2590 -1.1034
Cl 2.6184 -0.0482 3.2617
C -1.9294 -0.2842 0.4990
C 1.3591 -1.9956 0.3750
H -2.8208 -0.1662 2.4084
H 3.5989 -1.4334 1.6282
H 2.1876 -1.7556 -0.2844
H -0.6908 -2.5679 0.4852
H 1.1526 1.3402 -1.7025
H 0.1577 -3.1740 -0.9479
C 0.2241 1.4681 -2.2607
H -2.8265 -0.6421 0.0038
H -0.9547 3.1667 -2.9806
C -1.9316 -0.0365 1.8079
C 2.8053 -1.5899 2.3521
C -1.1470 2.4503 -0.9213
H 0.6807 -2.1507 2.3517
H 3.1178 -2.3268 3.0862
H -1.8114 0.7015 -2.0580
H 0.1145 0.2295 0.2439
C 0.0525 -2.3210 -0.2789
H -1.0368 0.3115 2.3095
H 0.4061 3.7117 -1.9857
H -0.6046 2.6022 0.0130

Vibrational wavenumbers, cm⁻¹: 14, 26, 50, 76, 85, 101, 128, 141, 178, 206, 263, 295, 325, 370, 399, 434, 471, 485, 538, 640, 699, 717, 785, 815, 843, 903, 910, 925, 937, 953, 963, 978, 990, 998, 1011, 1024, 1067, 1088, 1107, 1114, 1133, 1166, 1197, 1206, 1208, 1241, 1258, 1260, 1271, 1275, 1289, 1293, 1307, 1320, 1322, 1346, 1357, 1402, 1410, 1465, 1482, 1490, 1493, 1500, 1517, 1688, 1721, 2997, 3024, 3054, 3054, 3063, 3068, 3092, 3097, 3116, 3123, 3134, 3135, 3146, 3149, 3150, 3164, 3231
Zero-point energy: 162.2 kcal/mol
Entropy at 298.15 K (vibrations below 60 cm^-1 counted as 60): 510.3 J/(mol K)
Rotational constants (GHz): 0.860, 0.361, 0.332

OCCc1cccc(CF)c1, C9H11FO

22
OCCc1cccc(CF)c1 C9H11FO
C 0.5566 0.6750 -0.2262
C -1.7578 0.4120 -1.1757
H 0.8597 1.1384 -1.1553
H 3.1403 1.7772 1.2809
F 3.1605 1.3748 -0.6789
H -0.6237 -0.7308 -2.6084
H -1.2980 -2.1172 -0.8525
C 2.9184 0.9444 0.6129
C -0.7706 0.2715 -0.0503
C -0.1996 -0.5084 2.1670
C 1.4958 0.4925 0.7789
H 3.6102 0.1290 0.8244
C -1.6271 -0.7371 -2.1715
H -2.1647 -0.6319 1.3033
C 1.1140 -0.1063 1.9800
H -2.3477 -0.6164 -2.9776
H -0.4954 -0.9699 3.0987
C -1.1390 -0.3206 1.1552
H -2.7746 0.4208 -0.7829
O -1.9094 -1.9935 -1.5831
H -1.5915 1.3523 -1.7048
H 1.8437 -0.2556 2.7660

Vibrational wavenumbers, cm⁻¹: 6, 37, 90, 141, 188, 198, 262, 344, 364, 416, 434, 456, 518, 592, 607, 717, 730, 793, 872, 909, 914, 932, 976, 996, 1016, 1049, 1058, 1075, 1093, 1120, 1182, 1187, 1201, 1226, 1267, 1278, 1319, 1348, 1368, 1387, 1414, 1425, 1482, 1486, 1512, 1516, 1525, 1638, 1661, 3014, 3046, 3051, 3098, 3100, 3109, 3168, 3180, 3192, 3201, 3814
Zero-point energy: 114.8 kcal/mol
Entropy at 298.15 K (vibrations below 60 cm^-1 counted as 60): 425.7 J/(mol K)
Rotational constants (GHz): 1.678, 0.697, 0.550